## Reaction thermochemistry, computed (gas phase, 298.15 K, ±0.03 eV)

reaction	reaction enthalpy (eV)	ΔG (eV)
COCC1OC1c1ccncc1 + C -> CC1OC1c1ccncc1 + COC	0.150	0.073
COCC1OC1c1ccncc1 + O[N+](=O)[O-] -> COCC1OC1c1ccnc([N+](=O)[O-])c1 + O	-1.246	-1.191
COCC1OC1c1ccncc1 + ClCl -> COCC1OC1c1ccnc(Cl)c1 + Cl	-1.333	-1.316
COCC1OC1c1ccncc1 + ClCl -> ClCOCC1OC1c1ccncc1 + Cl	-1.408	-1.367
COCC1OC1c1ccncc1 + ClCl -> COC(Cl)C1OC1c1ccncc1 + Cl	-1.464	-1.438
COCC1OC1c1ccncc1 + O[N+](=O)[O-] -> COCC1OC1c1ccncc1[N+](=O)[O-] + O	-1.181	-1.085
COCC1OC1c1ccncc1 + ClCl -> COCC1OC1c1ccncc1Cl + Cl	-1.240	-1.209
COCC1OC1c1ccncc1 + O -> COCC(O)C(O)c1ccncc1	-1.037	-0.548